**Geometry and vibrations of C=CC/C=N\OC(=O)COC(C)=O, C8H11NO4 (computed, gas phase, Å, at the energy minimum)**

Harmonic vibrations (cm^-1): 18, 33, 60, 63, 83, 95, 100, 137, 161, 205, 261, 315, 327, 398, 445, 524, 530, 534, 559, 602, 652, 681, 758, 850, 863, 888, 921, 943, 971, 975, 1009, 1021, 1034, 1055, 1072, 1122, 1150, 1213, 1264, 1280, 1305, 1311, 1323, 1346, 1404, 1418, 1456, 1457, 1481, 1484, 1488, 1687, 1702, 1813, 1853, 3066, 3068, 3109, 3121, 3145, 3146, 3170, 3173, 3180, 3184, 3241
Zero-point energy: 5.102 eV
Entropy at 298.15 K (vibrations below 60 cm^-1 counted as 60): 505.7 J/(mol K)
Rotational constants (GHz): 1.971, 0.322, 0.307

24
C=CC/C=N\OC(=O)COC(C)=O C8H11NO4
C -0.3750 3.4575 -3.1377
C 0.6442 -1.0273 0.2610
H -1.1111 -0.6430 1.4295
C -0.0814 2.3119 -2.5273
O 0.2784 -0.4073 -0.8987
H 0.4344 0.3412 -3.1736
H -0.9010 3.4724 -4.0833
H 1.6035 -1.2259 5.0855
H 2.1730 -2.4393 3.9158
C 1.2993 -1.9361 4.3256
H 0.6447 -2.6941 4.7486
O 0.5030 -0.0206 3.0999
H -2.4804 0.3508 -2.3140
C -1.4144 0.2796 -2.1360
H -1.0758 -2.2449 0.6799
N -1.1297 -0.3702 -1.0765
H 0.4474 2.3146 -1.5820
H -0.0885 4.4078 -2.7119
C 0.6037 -1.2120 3.2176
H -0.9281 1.0685 -4.0428
O 1.8063 -1.1674 0.4886
C -0.4565 0.9589 -3.0678
O 0.0808 -2.0882 2.3258
C -0.4768 -1.4869 1.1738